Enthalpies of homolysis, computed (gas phase, 298.15 K, ±3 kJ/mol)

**CC(CC(F)c1cc(C(F)F)ncn1)c1ccc(C=NO)cc1**

bond  radicals formed                                                    enthalpy of homolysis (kJ/mol)
N-O   CC(CC(F)c1cc(C(F)F)ncn1)c1ccc(C=[N])cc1 + [OH] (hydroxyl radical)  273.2
C-C   [CH3] (methyl radical) + ON=Cc1ccc([CH]CC(F)c2cc(C(F)F)ncn2)cc1    331.6
C-C   C[CH]c1ccc(C=NO)cc1 + [CH2]C(F)c1cc(C(F)F)ncn1                     336.7
C-C   [CH2]C(C)c1ccc(C=NO)cc1 + F[CH]c1cc(C(F)F)ncn1                     357.7
O-H   CC(CC(F)c1cc(C(F)F)ncn1)c1ccc(C=N[O])cc1 + [H] (hydrogen atom)     357.8
C-H   C[C](CC(F)c1cc(C(F)F)ncn1)c1ccc(C=NO)cc1 + [H] (hydrogen atom)     368.9
C-H   CC(C[C](F)c1cc(C(F)F)ncn1)c1ccc(C=NO)cc1 + [H] (hydrogen atom)     372.0
C-H   CC(CC(F)c1cc([C](F)F)ncn1)c1ccc(C=NO)cc1 + [H] (hydrogen atom)     419.5
C-C   CC(CC(F)c1c[c]ncn1)c1ccc(C=NO)cc1 + F[CH]F                         428.6
C-H   CC([CH]C(F)c1cc(C(F)F)ncn1)c1ccc(C=NO)cc1 + [H] (hydrogen atom)    428.9
C-C   CC(C[CH]F)c1ccc(C=NO)cc1 + FC(F)c1c[c]ncn1                         436.1
C-H   [CH2]C(CC(F)c1cc(C(F)F)ncn1)c1ccc(C=NO)cc1 + [H] (hydrogen atom)   436.8
C-C   C[CH]CC(F)c1cc(C(F)F)ncn1 + ON=Cc1cc[c]cc1                         439.7
C-F   CC(C[CH]c1cc(C(F)F)ncn1)c1ccc(C=NO)cc1 + [F] (fluorine atom)       440.6
C-H   CC(CC(F)c1cc(C(F)F)ncn1)c1ccc([C]=NO)cc1 + [H] (hydrogen atom)     448.7
C-F   CC(CC(F)c1cc([CH]F)ncn1)c1ccc(C=NO)cc1 + [F] (fluorine atom)       457.8
C-H   CC(CC(F)c1cc(C(F)F)n[c]n1)c1ccc(C=NO)cc1 + [H] (hydrogen atom)     462.6
C-C   CC(CC(F)c1cc(C(F)F)ncn1)c1cc[c]cc1 + [CH]=NO                       478.9
C-H   CC(CC(F)c1cc(C(F)F)ncn1)c1[c]cc(C=NO)cc1 + [H] (hydrogen atom)     480.7
C-H   CC(CC(F)c1cc(C(F)F)ncn1)c1c[c]c(C=NO)cc1 + [H] (hydrogen atom)     483.6
C-H   CC(CC(F)c1[c]c(C(F)F)ncn1)c1ccc(C=NO)cc1 + [H] (hydrogen atom)     488.7

**CC(CC(N)=O)(C(=O)O)c1cc2scc(F)c2cc1Cl**

bond  radicals formed                                                  enthalpy of homolysis (kJ/mol)
C-C   [CH3] (methyl radical) + NC(=O)C[C](C(=O)O)c1cc2scc(F)c2cc1Cl    311.1
C-C   C[C](C(=O)O)c1cc2scc(F)c2cc1Cl + [CH2]C(N)=O                     312.4
C-C   C[C](CC(N)=O)c1cc2scc(F)c2cc1Cl + O=[C]O                         339.9
C-C   [CH2]C(C)(C(=O)O)c1cc2scc(F)c2cc1Cl + N[C]=O                     368.8
C-C   C[C](CC(N)=O)C(=O)O + Fc1csc2c[c]c(Cl)cc12                       374.7
C-H   CC([CH]C(N)=O)(C(=O)O)c1cc2scc(F)c2cc1Cl + [H] (hydrogen atom)   389.9
C-Cl  CC(CC(N)=O)(C(=O)O)c1[c]cc2c(F)csc2c1 + [Cl] (chlorine atom)     394.4
C-N   CC(C[C]=O)(C(=O)O)c1cc2scc(F)c2cc1Cl + [NH2] (amino radical)     417.1
C-H   [CH2]C(CC(N)=O)(C(=O)O)c1cc2scc(F)c2cc1Cl + [H] (hydrogen atom)  427.1
C-O   CC([C]=O)(CC(N)=O)c1cc2scc(F)c2cc1Cl + [OH] (hydroxyl radical)   453.7
O-H   CC(CC(N)=O)(C([O])=O)c1cc2scc(F)c2cc1Cl + [H] (hydrogen atom)    457.5
C-H   CC(CC(N)=O)(C(=O)O)c1[c]c2scc(F)c2cc1Cl + [H] (hydrogen atom)    470.8
N-H   CC(CC([NH])=O)(C(=O)O)c1cc2scc(F)c2cc1Cl + [H] (hydrogen atom)   474.9
C-H   CC(CC(N)=O)(C(=O)O)c1cc2scc(F)c2[c]c1Cl + [H] (hydrogen atom)    483.8
C-H   CC(CC(N)=O)(C(=O)O)c1cc2s[c]c(F)c2cc1Cl + [H] (hydrogen atom)    500.6
C-F   CC(CC(N)=O)(C(=O)O)c1cc2sc[c]c2cc1Cl + [F] (fluorine atom)       525.0